Conformers, calculated (gas phase, atoms numbered as in the SMILES, hydrogens last, machine-learned potential, ±0.1 kcal/mol)

CC(C)[N@@]1C[C@H]1CCO:

conformer: shape | energy above the lowest (kcal/mol)
1: C1-C2-N4-C5 -155°; C5-C6-C7-C8 -91°; C6-C7-C8-O9 66°; C7-C8-O9-H24 -55° | 0.00
2: C1-C2-N4-C5 83°; C5-C6-C7-C8 -93°; C6-C7-C8-O9 -180°; C7-C8-O9-H24 178° | 0.71
3: C1-C2-N4-C5 -155°; C5-C6-C7-C8 -87°; C6-C7-C8-O9 -175°; C7-C8-O9-H24 -64° | 0.87
4: C1-C2-N4-C5 81°; C5-C6-C7-C8 -175°; C6-C7-C8-O9 -62°; C7-C8-O9-H24 60° | 1.23
5: C1-C2-N4-C5 82°; C5-C6-C7-C8 175°; C6-C7-C8-O9 179°; C7-C8-O9-H24 180° | 1.48

NCCBc1ccco1:

1: H10-N1-C2-C3 -60°; N1-C2-C3-B4 -176°; C2-C3-B4-C5 178°; C3-B4-C5-C6 179° | 0.00
2: H10-N1-C2-C3 -66°; N1-C2-C3-B4 63°; C2-C3-B4-C5 -177°; C3-B4-C5-C6 -179° | 0.01
3: H10-N1-C2-C3 59°; N1-C2-C3-B4 175°; C2-C3-B4-C5 152°; C3-B4-C5-C6 177° | 0.03
4: H10-N1-C2-C3 -58°; N1-C2-C3-B4 180°; C2-C3-B4-C5 179°; C3-B4-C5-C6 180° | 0.16
5: H10-N1-C2-C3 -61°; N1-C2-C3-B4 -177°; C2-C3-B4-C5 178°; C3-B4-C5-C6 0° | 0.82

19
NCCBc1ccco1 conformer 1, 0.00 kcal/mol
N 1.2603 0.4695 3.4392
C 1.0759 1.0942 2.1297
C 0.3894 0.1373 1.1711
B 0.2129 0.6579 -0.2914
C -0.4197 -0.1899 -1.3849
C -0.6770 0.0683 -2.7097
C -1.2905 -1.0840 -3.2649
C -1.3697 -1.9786 -2.2407
O -0.8583 -1.4721 -1.1068
H 0.3606 0.2160 3.8274
H 1.6821 1.1204 4.0883
H 0.5047 2.0295 2.1725
H 2.0635 1.3485 1.7421
H -0.6047 -0.1271 1.5567
H 0.9293 -0.8161 1.1548
H 0.5651 1.7527 -0.6173
H -0.4420 0.9918 -3.2101
H -1.6269 -1.2375 -4.2741
H -1.7551 -2.9809 -2.1817

19
NCCBc1ccco1 conformer 2, 0.01 kcal/mol
N -2.5399 0.4300 -1.9221
C -2.5094 0.9372 -0.5495
C -1.4173 0.2278 0.2367
B 0.0427 0.4571 -0.2726
C 1.2404 -0.2402 0.3545
C 2.5868 -0.1759 0.0875
C 3.2504 -1.0422 0.9938
C 2.2644 -1.5839 1.7616
O 1.0552 -1.1239 1.4025
H -1.6858 0.6892 -2.3995
H -3.2964 0.8562 -2.4403
H -3.4851 0.7382 -0.1055
H -2.3468 2.0209 -0.4965
H -1.6226 -0.8473 0.2608
H -1.4458 0.5410 1.2881
H 0.2929 1.2123 -1.1671
H 3.0311 0.4348 -0.6795
H 4.3037 -1.2420 1.0737
H 2.2814 -2.2892 2.5733

19
NCCBc1ccco1 conformer 3, 0.03 kcal/mol
N 1.1575 3.3516 -1.3526
C 1.1629 2.3328 -0.3061
C 0.5257 0.9905 -0.6680
B 0.6622 -0.1243 0.4188
C -0.3358 -1.2583 0.5879
C -0.3492 -2.3423 1.4330
C -1.5201 -3.0932 1.1573
C -2.1532 -2.4183 0.1573
O -1.4702 -1.3200 -0.2026
H 0.2062 3.5528 -1.6329
H 1.6238 2.9960 -2.1777
H 0.6569 2.7567 0.5627
H 2.1986 2.1700 -0.0051
H 1.0517 0.5863 -1.5474
H -0.5095 1.1272 -0.9912
H 1.6057 -0.1469 1.1525
H 0.4112 -2.5569 2.1637
H -1.8547 -4.0016 1.6248
H -3.0696 -2.6021 -0.3745

19
NCCBc1ccco1 conformer 4, 0.16 kcal/mol
N -3.2168 -0.1647 2.0252
C -2.5326 0.2754 0.8116
C -1.0534 -0.0845 0.7040
B -0.3312 0.3878 -0.6016
C 1.1462 0.1293 -0.8536
C 1.9636 0.4467 -1.9115
C 3.2618 -0.0451 -1.6197
C 3.1567 -0.6353 -0.3965
O 1.9063 -0.5462 0.0850
H -3.1446 -1.1705 2.1134
H -2.7533 0.2208 2.8384
H -3.0714 -0.1421 -0.0404
H -2.6508 1.3577 0.7410
H -0.5064 0.3129 1.5685
H -0.9270 -1.1718 0.7889
H -0.9135 0.9732 -1.4660
H 1.6458 0.9757 -2.7934
H 4.1505 0.0230 -2.2210
H 3.8702 -1.1427 0.2278

C=C[C@@H](O/C=C\S(C)(=O)=O)C(C)(C)C:

1: C1-C2-C3-O4 -14°; C2-C3-O4-C5 -75°; C3-O4-C5-C6 162°; C5-C6-S7-C8 65°; C2-C3-C11-C12 -63° | 0.00
2: C1-C2-C3-O4 121°; C2-C3-O4-C5 -77°; C3-O4-C5-C6 -169°; C5-C6-S7-C8 -67°; C2-C3-C11-C12 60° | 0.64
3: C1-C2-C3-O4 127°; C2-C3-O4-C5 -64°; C3-O4-C5-C6 160°; C5-C6-S7-C8 67°; C2-C3-C11-C12 -177° | 0.91
4: C1-C2-C3-O4 0°; C2-C3-O4-C5 -109°; C3-O4-C5-C6 -165°; C5-C6-S7-C8 -65°; C2-C3-C11-C12 58° | 1.08